A relaxed molecule: calculated positions (Å); atoms in the order of the SMILES, hydrogens last

**FC(F)CSSCc1cccs1**

atom,x (Å),y (Å),z (Å)
F1,-0.466,3.365,0.219
C2,-0.115,2.692,-0.912
F3,0.538,3.573,-1.710
C4,0.791,1.550,-0.537
S5,1.213,0.501,-1.954
S6,-0.549,-0.393,-2.420
C7,-0.540,-1.892,-1.364
C8,-0.470,-1.593,0.087
C9,0.630,-1.689,0.897
C10,0.393,-1.207,2.214
C11,-0.883,-0.749,2.376
S12,-1.800,-0.905,0.938
H13,-1.025,2.378,-1.419
H14,1.736,1.955,-0.175
H15,0.330,0.956,0.248
H16,-1.460,-2.408,-1.642
H17,0.307,-2.509,-1.658
H18,1.575,-2.080,0.550
H19,1.132,-1.201,3.001
H20,-1.336,-0.341,3.263

Angles: F1–C2–F3 107°, F1–C2–C4 109°, F3–C2–C4 110°, C2–C4–S5 113°, C4–S5–S6 103°, S5–S6–C7 103°, S6–C7–C8 114°, C7–C8–C9 127°, C7–C8–S12 122°, C9–C8–S12 111°, C8–C9–C10 113°, C9–C10–C11 112°, C10–C11–S12 112°, C8–S12–C11 92°